Bond lengths and angles of C=CO[C@H](C=C)c1ccc(C(F)(F)F)cc1 (calculated, gas phase, atoms numbered as in the SMILES, hydrogens last):

bond: length (Å)
C1=C2: 1.333
C2-O3: 1.359
O3-C4: 1.426
C4-C5: 1.504
C5=C6: 1.330
C4-C7: 1.508
C7:C8: 1.391
C8:C9: 1.389
C9:C10: 1.390
C10-C11: 1.499
C11-F12: 1.342
C11-F13: 1.337
C11-F14: 1.338
C10:C15: 1.391
C15:C16: 1.388
C16:C7: 1.392

angle: value (degrees)
C1-C2-O3: 128.3
C2-O3-C4: 116.9
O3-C4-C5: 105.4
O3-C4-C7: 112.2
C5-C4-C7: 113.5
C4-C5-C6: 125.5
C4-C7-C8: 120.0
C4-C7-C16: 120.5
C8-C7-C16: 119.5
C7-C8-C9: 120.6
C8-C9-C10: 119.5
C9-C10-C11: 119.6
C9-C10-C15: 120.4
C11-C10-C15: 120.0